Computed conformers (gas phase, atoms numbered as in the SMILES, hydrogens last, ±0.1 kcal/mol)

CC(C)c1csc(/C=C\[C@@]23CCCCC[C@H]2CCCCC3)n1:

{"conformer": "1", "shape": "C1-C2-C4-C5 -114°; S6-C7-C8-C9 167°; C8-C9-C10-C11 72°", "delta_e_kcal_per_mol": 0.00}
{"conformer": "2", "shape": "C1-C2-C4-C5 -117°; S6-C7-C8-C9 -151°; C8-C9-C10-C11 43°", "delta_e_kcal_per_mol": 2.09}
{"conformer": "3", "shape": "C1-C2-C4-C5 -117°; S6-C7-C8-C9 -169°; C8-C9-C10-C11 53°", "delta_e_kcal_per_mol": 2.99}
{"conformer": "4", "shape": "C1-C2-C4-C5 -116°; S6-C7-C8-C9 79°; C8-C9-C10-C11 39°", "delta_e_kcal_per_mol": 3.74}
{"conformer": "5", "shape": "C1-C2-C4-C5 61°; S6-C7-C8-C9 -179°; C8-C9-C10-C11 60°", "delta_e_kcal_per_mol": 4.86}

CC(C)c1csc(/C=C\[C@@]23CCCCC[C@@H]2CCCCC3)n1:

{"conformer": "1", "shape": "C1-C2-C4-C5 -15°; S6-C7-C8-C9 -151°; C8-C9-C10-C11 -105°", "delta_e_kcal_per_mol": 0.00}
{"conformer": "2", "shape": "C1-C2-C4-C5 -117°; S6-C7-C8-C9 -114°; C8-C9-C10-C11 -103°", "delta_e_kcal_per_mol": 0.09}
{"conformer": "3", "shape": "C1-C2-C4-C5 -118°; S6-C7-C8-C9 92°; C8-C9-C10-C11 -108°", "delta_e_kcal_per_mol": 0.33}
{"conformer": "4", "shape": "C1-C2-C4-C5 6°; S6-C7-C8-C9 -167°; C8-C9-C10-C11 51°", "delta_e_kcal_per_mol": 0.70}
{"conformer": "5", "shape": "C1-C2-C4-C5 -118°; S6-C7-C8-C9 167°; C8-C9-C10-C11 -176°", "delta_e_kcal_per_mol": 1.99}

O=C(O)[C@H]1CCc2ccccc21:

{"conformer": "1", "shape": "O1-C2-O3-H13 -2°; O1-C2-C4-C5 -15°", "delta_e_kcal_per_mol": 0.00}
{"conformer": "2", "shape": "O1-C2-O3-H13 -1°; O1-C2-C4-C5 -16°", "delta_e_kcal_per_mol": 0.40}
{"conformer": "3", "shape": "O1-C2-O3-H13 0°; O1-C2-C4-C5 -114°", "delta_e_kcal_per_mol": 1.19}
{"conformer": "4", "shape": "O1-C2-O3-H13 1°; O1-C2-C4-C5 151°", "delta_e_kcal_per_mol": 1.20}

C=C(C)CN(C)/C=C\S:

{"conformer": "1", "shape": "C1-C2-C4-N5 -6°; C2-C4-N5-C6 -84°; C4-N5-C7-C8 -65°; C7-C8-S9-H22 -14°", "delta_e_kcal_per_mol": 0.00}
{"conformer": "2", "shape": "C1-C2-C4-N5 10°; C2-C4-N5-C6 -163°; C4-N5-C7-C8 -155°; C7-C8-S9-H22 11°", "delta_e_kcal_per_mol": 0.71}
{"conformer": "3", "shape": "C1-C2-C4-N5 -119°; C2-C4-N5-C6 54°; C4-N5-C7-C8 -67°; C7-C8-S9-H22 -18°", "delta_e_kcal_per_mol": 1.14}
{"conformer": "4", "shape": "C1-C2-C4-N5 -14°; C2-C4-N5-C6 -77°; C4-N5-C7-C8 -156°; C7-C8-S9-H22 13°", "delta_e_kcal_per_mol": 1.52}
{"conformer": "5", "shape": "C1-C2-C4-N5 122°; C2-C4-N5-C6 -63°; C4-N5-C7-C8 12°; C7-C8-S9-H22 -123°", "delta_e_kcal_per_mol": 1.58}

N#Cc1ccc(CC#CCCl)cc1:

{"conformer": "1", "shape": "C5-C6-C7-C8 -94°", "delta_e_kcal_per_mol": 0.00}
{"conformer": "2", "shape": "C5-C6-C7-C8 -98°", "delta_e_kcal_per_mol": 0.01}
{"conformer": "3", "shape": "C5-C6-C7-C8 -87°", "delta_e_kcal_per_mol": 0.05}
{"conformer": "4", "shape": "C5-C6-C7-C8 -89°", "delta_e_kcal_per_mol": 0.08}
{"conformer": "5", "shape": "C5-C6-C7-C8 87°", "delta_e_kcal_per_mol": 0.11}

c1ccc(CCc2c[nH]nn2)nc1:

{"conformer": "1", "shape": "C3-C4-C5-C6 -107°; C4-C5-C6-C7 60°; C5-C6-C7-C8 -111°", "delta_e_kcal_per_mol": 0.00}
{"conformer": "2", "shape": "C3-C4-C5-C6 -65°; C4-C5-C6-C7 -65°; C5-C6-C7-C8 -4°", "delta_e_kcal_per_mol": 0.99}
{"conformer": "3", "shape": "C3-C4-C5-C6 -109°; C4-C5-C6-C7 180°; C5-C6-C7-C8 112°", "delta_e_kcal_per_mol": 1.11}
{"conformer": "4", "shape": "C3-C4-C5-C6 -74°; C4-C5-C6-C7 -63°; C5-C6-C7-C8 84°", "delta_e_kcal_per_mol": 2.17}